Conformers, calculated (isolated molecules, atoms numbered as in the SMILES, hydrogens last, from a machine-learned potential, ±0.4 kJ/mol):

C=CC[C@@H](/C=C/C#N)OC=C:

| conformer | shape | ΔE (kJ/mol) |
| --- | --- | --- |
| 1 | C1-C2-C3-C4 -118°; C2-C3-C4-C5 65°; C3-C4-C5-C6 114°; C3-C4-O9-C10 157°; C4-O9-C10-C11 7° | 0.00 |
| 2 | C1-C2-C3-C4 -116°; C2-C3-C4-C5 71°; C3-C4-C5-C6 124°; C3-C4-O9-C10 80°; C4-O9-C10-C11 0° | 0.40 |
| 3 | C1-C2-C3-C4 117°; C2-C3-C4-C5 170°; C3-C4-C5-C6 113°; C3-C4-O9-C10 156°; C4-O9-C10-C11 8° | 1.24 |
| 4 | C1-C2-C3-C4 110°; C2-C3-C4-C5 68°; C3-C4-C5-C6 120°; C3-C4-O9-C10 81°; C4-O9-C10-C11 0° | 2.27 |
| 5 | C1-C2-C3-C4 112°; C2-C3-C4-C5 63°; C3-C4-C5-C6 -103°; C3-C4-O9-C10 164°; C4-O9-C10-C11 0° | 3.12 |

C=CC[C@@H](/C=C/C(N)=O)OC=C:

| conformer | shape | ΔE (kJ/mol) |
| --- | --- | --- |
| 1 | C1-C2-C3-C4 121°; C2-C3-C4-C5 -63°; C3-C4-C5-C6 114°; C5-C6-C7-N8 178°; C6-C7-N8-H21 -5° | 0.00 |
| 2 | C1-C2-C3-C4 -121°; C2-C3-C4-C5 177°; C3-C4-C5-C6 -106°; C5-C6-C7-N8 177°; C6-C7-N8-H21 -174° | 2.47 |
| 3 | C1-C2-C3-C4 118°; C2-C3-C4-C5 -60°; C3-C4-C5-C6 -104°; C5-C6-C7-N8 178°; C6-C7-N8-H21 -174° | 4.61 |
| 4 | C1-C2-C3-C4 110°; C2-C3-C4-C5 62°; C3-C4-C5-C6 119°; C5-C6-C7-N8 -179°; C6-C7-N8-H21 179° | 5.00 |
| 5 | C1-C2-C3-C4 -111°; C2-C3-C4-C5 78°; C3-C4-C5-C6 -102°; C5-C6-C7-N8 177°; C6-C7-N8-H21 -173° | 5.64 |

C=CC[C@@H](/C=C\C(N)=O)OC=C:

| conformer | shape | ΔE (kJ/mol) |
| --- | --- | --- |
| 1 | C1-C2-C3-C4 -113°; C2-C3-C4-C5 179°; C3-C4-C5-C6 -84°; C5-C6-C7-N8 -171°; C6-C7-N8-H21 10° | 0.00 |
| 2 | C1-C2-C3-C4 119°; C2-C3-C4-C5 -55°; C3-C4-C5-C6 -86°; C5-C6-C7-N8 -172°; C6-C7-N8-H21 175° | 3.82 |
| 3 | C1-C2-C3-C4 -119°; C2-C3-C4-C5 71°; C3-C4-C5-C6 -97°; C5-C6-C7-N8 -177°; C6-C7-N8-H21 6° | 5.47 |
| 4 | C1-C2-C3-C4 118°; C2-C3-C4-C5 -57°; C3-C4-C5-C6 -85°; C5-C6-C7-N8 -173°; C6-C7-N8-H21 175° | 7.36 |
| 5 | C1-C2-C3-C4 -122°; C2-C3-C4-C5 67°; C3-C4-C5-C6 -102°; C5-C6-C7-N8 -175°; C6-C7-N8-H21 178° | 7.45 |

C=CC[C@@H](/C=C\C)OC=C:

| conformer | shape | ΔE (kJ/mol) |
| --- | --- | --- |
| 1 | C1-C2-C3-C4 114°; C2-C3-C4-C5 72°; C3-C4-C5-C6 -102°; C3-C4-O8-C9 80°; C4-O8-C9-C10 -1° | 0.00 |
| 2 | C1-C2-C3-C4 -113°; C2-C3-C4-C5 77°; C3-C4-C5-C6 -100°; C3-C4-O8-C9 80°; C4-O8-C9-C10 -1° | 1.76 |
| 3 | C1-C2-C3-C4 117°; C2-C3-C4-C5 65°; C3-C4-C5-C6 -110°; C3-C4-O8-C9 170°; C4-O8-C9-C10 -176° | 2.56 |
| 4 | C1-C2-C3-C4 -117°; C2-C3-C4-C5 70°; C3-C4-C5-C6 -113°; C3-C4-O8-C9 172°; C4-O8-C9-C10 -175° | 4.24 |
| 5 | C1-C2-C3-C4 114°; C2-C3-C4-C5 59°; C3-C4-C5-C6 83°; C3-C4-O8-C9 165°; C4-O8-C9-C10 3° | 5.00 |

C=CC[C@@H](/C=C/C1CC1)OC=C:

| conformer | shape | ΔE (kJ/mol) |
| --- | --- | --- |
| 1 | C1-C2-C3-C4 -120°; C2-C3-C4-C5 177°; C3-C4-C5-C6 -110°; C5-C6-C7-C8 -20°; C3-C4-O10-C11 162° | 0.00 |
| 2 | C1-C2-C3-C4 -120°; C2-C3-C4-C5 173°; C3-C4-C5-C6 110°; C5-C6-C7-C8 21°; C3-C4-O10-C11 157° | 0.81 |
| 3 | C1-C2-C3-C4 -122°; C2-C3-C4-C5 177°; C3-C4-C5-C6 -120°; C5-C6-C7-C8 -89°; C3-C4-O10-C11 168° | 2.81 |
| 4 | C1-C2-C3-C4 117°; C2-C3-C4-C5 64°; C3-C4-C5-C6 -118°; C5-C6-C7-C8 -33°; C3-C4-O10-C11 171° | 5.19 |
| 5 | C1-C2-C3-C4 -123°; C2-C3-C4-C5 -67°; C3-C4-C5-C6 -18°; C5-C6-C7-C8 147°; C3-C4-O10-C11 77° | 5.53 |

C=CC[C@@H](/C=C\C1CC1)OC=C:

| conformer | shape | ΔE (kJ/mol) |
| --- | --- | --- |
| 1 | C1-C2-C3-C4 -120°; C2-C3-C4-C5 177°; C3-C4-C5-C6 -123°; C5-C6-C7-C8 -145°; C3-C4-O10-C11 170° | 0.00 |
| 2 | C1-C2-C3-C4 -120°; C2-C3-C4-C5 69°; C3-C4-C5-C6 -112°; C5-C6-C7-C8 -146°; C3-C4-O10-C11 171° | 1.92 |
| 3 | C1-C2-C3-C4 -116°; C2-C3-C4-C5 65°; C3-C4-C5-C6 81°; C5-C6-C7-C8 -150°; C3-C4-O10-C11 165° | 2.34 |
| 4 | C1-C2-C3-C4 114°; C2-C3-C4-C5 -67°; C3-C4-C5-C6 91°; C5-C6-C7-C8 143°; C3-C4-O10-C11 163° | 2.48 |
| 5 | C1-C2-C3-C4 121°; C2-C3-C4-C5 175°; C3-C4-C5-C6 -111°; C5-C6-C7-C8 48°; C3-C4-O10-C11 161° | 5.39 |